**Computed bond dissociation enthalpies (isolated molecules, 298.15 K, machine-learned potential, ±0.02 eV)**

CC12CCC1SCO2

{"bond": "C-H", "radicals_formed": "[CH2]C12CCC1SCO2 + hydrogen atom, [H]", "bond_dissociation_enthalpy_ev": 4.427}
{"bond": "C-H", "radicals_formed": "CC12[CH]CC1SCO2 + hydrogen atom, [H]", "bond_dissociation_enthalpy_ev": 4.336}
{"bond": "C-H", "radicals_formed": "CC12C[CH]C1SCO2 + hydrogen atom, [H]", "bond_dissociation_enthalpy_ev": 4.281}
{"bond": "C-H", "radicals_formed": "CC12CC[C]1SCO2 + hydrogen atom, [H]", "bond_dissociation_enthalpy_ev": 4.255}
{"bond": "C-C", "radicals_formed": "methyl radical, [CH3] + C1O[C]2CCC2S1", "bond_dissociation_enthalpy_ev": 4.008}
{"bond": "C-H", "radicals_formed": "CC12CCC1S[CH]O2 + hydrogen atom, [H]", "bond_dissociation_enthalpy_ev": 3.939}

CC12CCCC1CCC2

{"bond": "C-H", "radicals_formed": "[CH2]C12CCCC1CCC2 + hydrogen atom, [H]", "bond_dissociation_enthalpy_ev": 4.395}
{"bond": "C-H", "radicals_formed": "CC12C[CH]CC1CCC2 + hydrogen atom, [H]", "bond_dissociation_enthalpy_ev": 4.284}
{"bond": "C-H", "radicals_formed": "CC12[CH]CCC1CCC2 + hydrogen atom, [H]", "bond_dissociation_enthalpy_ev": 4.278}
{"bond": "C-H", "radicals_formed": "CC12CCC[C]1CCC2 + hydrogen atom, [H]", "bond_dissociation_enthalpy_ev": 4.254}
{"bond": "C-H", "radicals_formed": "CC12CC[CH]C1CCC2 + hydrogen atom, [H]", "bond_dissociation_enthalpy_ev": 4.249}
{"bond": "C-C", "radicals_formed": "methyl radical, [CH3] + C1C[C]2CCCC2C1", "bond_dissociation_enthalpy_ev": 3.827}